Conformers, calculated (gas phase, atoms numbered as in the SMILES, hydrogens last, ±0.1 kcal/mol)

N#Cc1ccc([C@@H](O)[C@@H](O)Cc2cccs2)cc1:

conformer,shape,relative energy (kcal/mol)
1,C5-C6-C7-O8 168°; C6-C7-O8-H22 171°; C6-C7-C9-O10 -179°; C7-C9-O10-H24 166°; C7-C9-C11-C12 -173°; hydrogen bond O8-H···O10 2.20 Å,0.00
2,C5-C6-C7-O8 -15°; C6-C7-O8-H22 172°; C6-C7-C9-O10 -180°; C7-C9-O10-H24 170°; C7-C9-C11-C12 -177°; hydrogen bond O8-H···O10 2.20 Å,0.58
3,C5-C6-C7-O8 132°; C6-C7-O8-H22 -51°; C6-C7-C9-O10 -69°; C7-C9-O10-H24 -53°; C7-C9-C11-C12 59°,1.50
4,C5-C6-C7-O8 179°; C6-C7-O8-H22 66°; C6-C7-C9-O10 -179°; C7-C9-O10-H24 37°; C7-C9-C11-C12 -60°; hydrogen bond O10-H···O8 2.18 Å,1.87

N#Cc1ccc(C[C@@H](O)[C@@H](N)O)cc1:

conformer,shape,relative energy (kcal/mol)
1,C5-C6-C7-C8 95°; C6-C7-C8-O9 177°; C7-C8-O9-H20 171°; C7-C8-C10-N11 -177°; C8-C10-N11-H22 169°; hydrogen bond O9-H···N11 2.22 Å,0.00
2,C5-C6-C7-C8 83°; C6-C7-C8-O9 62°; C7-C8-O9-H20 -62°; C7-C8-C10-N11 66°; C8-C10-N11-H22 -172°; hydrogen bond O12-H···O9 2.12 Å,0.09
3,C5-C6-C7-C8 90°; C6-C7-C8-O9 65°; C7-C8-O9-H20 73°; C7-C8-C10-N11 178°; C8-C10-N11-H22 -89°,1.06
4,C5-C6-C7-C8 81°; C6-C7-C8-O9 -65°; C7-C8-O9-H20 -74°; C7-C8-C10-N11 61°; C8-C10-N11-H22 69°; hydrogen bond O12-H···O9 2.17 Å,1.37

N#Cc1ccc(C[C@@H](O)[C@@H](O)CCl)cc1:

conformer,shape,relative energy (kcal/mol)
1,C5-C6-C7-C8 88°; C6-C7-C8-O9 -61°; C7-C8-O9-H21 53°; C7-C8-C10-O11 51°; C8-C10-O11-H23 169°,0.00
2,C5-C6-C7-C8 81°; C6-C7-C8-O9 63°; C7-C8-O9-H21 -56°; C7-C8-C10-O11 60°; C8-C10-O11-H23 172°,0.08
3,C5-C6-C7-C8 82°; C6-C7-C8-O9 64°; C7-C8-O9-H21 -58°; C7-C8-C10-O11 59°; C8-C10-O11-H23 80°,0.28
4,C5-C6-C7-C8 81°; C6-C7-C8-O9 59°; C7-C8-O9-H21 -56°; C7-C8-C10-O11 -66°; C8-C10-O11-H23 -49°; hydrogen bond O11-H···O9 2.18 Å,0.64
5,C5-C6-C7-C8 -95°; C6-C7-C8-O9 -64°; C7-C8-O9-H21 -73°; C7-C8-C10-O11 54°; C8-C10-O11-H23 80°,1.09

N#Cc1ccc(C[C@@H](O)[C@H](O)CF)cc1:

conformer,shape,relative energy (kcal/mol)
1,C5-C6-C7-C8 100°; C6-C7-C8-O9 175°; C7-C8-O9-H21 73°; C7-C8-C10-O11 -63°; C8-C10-O11-H23 -167°,0.00
2,C5-C6-C7-C8 -96°; C6-C7-C8-O9 59°; C7-C8-O9-H21 -55°; C7-C8-C10-O11 -68°; C8-C10-O11-H23 -44°; hydrogen bond O11-H···O9 2.17 Å,0.72
3,C5-C6-C7-C8 65°; C6-C7-C8-O9 -72°; C7-C8-O9-H21 169°; C7-C8-C10-O11 -177°; C8-C10-O11-H23 -180°; hydrogen bond O9-H···O11 2.16 Å,1.10
4,C5-C6-C7-C8 82°; C6-C7-C8-O9 60°; C7-C8-O9-H21 -69°; C7-C8-C10-O11 -180°; C8-C10-O11-H23 45°; hydrogen bond O11-H···O9 2.20 Å,1.50
5,C5-C6-C7-C8 122°; C6-C7-C8-O9 165°; C7-C8-O9-H21 167°; C7-C8-C10-O11 -172°; C8-C10-O11-H23 -176°; hydrogen bond O9-H···O11 2.11 Å,1.89

N#Cc1ccc(C[C@@H](O)[C@@H](O)[SiH3])cc1:

conformer,shape,relative energy (kcal/mol)
1,C5-C6-C7-C8 86°; C6-C7-C8-O9 62°; C7-C8-O9-H20 -66°; C7-C8-C10-O11 170°; C8-C10-O11-H22 55°,0.00
2,C5-C6-C7-C8 107°; C6-C7-C8-O9 176°; C7-C8-O9-H20 172°; C7-C8-C10-O11 177°; C8-C10-O11-H22 -77°,0.29
3,C5-C6-C7-C8 88°; C6-C7-C8-O9 -62°; C7-C8-O9-H20 57°; C7-C8-C10-O11 57°; C8-C10-O11-H22 165°,0.31
4,C5-C6-C7-C8 81°; C6-C7-C8-O9 64°; C7-C8-O9-H20 -61°; C7-C8-C10-O11 65°; C8-C10-O11-H22 171°,0.40
5,C5-C6-C7-C8 -72°; C6-C7-C8-O9 174°; C7-C8-O9-H20 175°; C7-C8-C10-O11 177°; C8-C10-O11-H22 -179°,0.44

N#Cc1ccc(C[C@@H](O)[C@H](O)[SiH3])cc1:

conformer,shape,relative energy (kcal/mol)
1,C5-C6-C7-C8 83°; C6-C7-C8-O9 60°; C7-C8-O9-H20 -69°; C7-C8-C10-O11 -178°; C8-C10-O11-H22 46°; hydrogen bond O11-H···O9 2.19 Å,0.00
2,C5-C6-C7-C8 -95°; C6-C7-C8-O9 58°; C7-C8-O9-H20 -53°; C7-C8-C10-O11 -57°; C8-C10-O11-H22 -59°,0.29
3,C5-C6-C7-C8 96°; C6-C7-C8-O9 175°; C7-C8-O9-H20 73°; C7-C8-C10-O11 -56°; C8-C10-O11-H22 -173°,0.77
4,C5-C6-C7-C8 69°; C6-C7-C8-O9 -71°; C7-C8-O9-H20 161°; C7-C8-C10-O11 -170°; C8-C10-O11-H22 -76°; hydrogen bond O9-H···O11 2.14 Å,0.97
5,C5-C6-C7-C8 95°; C6-C7-C8-O9 63°; C7-C8-O9-H20 171°; C7-C8-C10-O11 -176°; C8-C10-O11-H22 169°; hydrogen bond O9-H···O11 2.20 Å,1.00